## Conformers (computed, isolated molecules, atoms numbered as in the SMILES, hydrogens last, from a machine-learned potential, ±0.4 kJ/mol)

### O=C(/C=C/c1ccccc1)CF

| conformer | shape | energy above the lowest (kJ/mol) |
| --- | --- | --- |
| 1 | O1-C2-C3-C4 -1°; C3-C4-C5-C6 -178°; O1-C2-C11-F12 -177° | 0.0 |
| 2 | O1-C2-C3-C4 169°; C3-C4-C5-C6 2°; O1-C2-C11-F12 148° | 6.4 |
| 3 | O1-C2-C3-C4 -1°; C3-C4-C5-C6 176°; O1-C2-C11-F12 0° | 8.1 |
| 4 | O1-C2-C3-C4 -180°; C3-C4-C5-C6 -179°; O1-C2-C11-F12 0° | 9.9 |

### O=C(/C=C/c1ccccc1)CO

| conformer | shape | energy above the lowest (kJ/mol) |
| --- | --- | --- |
| 1 | O1-C2-C3-C4 0°; C3-C4-C5-C6 -179°; O1-C2-C11-O12 0°; C2-C11-O12-H22 0°; hydrogen bond O12-H···O1 2.01 Å | 0.0 |
| 2 | O1-C2-C3-C4 180°; C3-C4-C5-C6 3°; O1-C2-C11-O12 1°; C2-C11-O12-H22 -1°; hydrogen bond O12-H···O1 1.98 Å | 0.9 |
| 3 | O1-C2-C3-C4 -2°; C3-C4-C5-C6 0°; O1-C2-C11-O12 156°; C2-C11-O12-H22 -75° | 17.0 |
| 4 | O1-C2-C3-C4 -1°; C3-C4-C5-C6 1°; O1-C2-C11-O12 -176°; C2-C11-O12-H22 180° | 17.4 |
| 5 | O1-C2-C3-C4 -178°; C3-C4-C5-C6 174°; O1-C2-C11-O12 -125°; C2-C11-O12-H22 66° | 19.4 |

### O=C(/C=C\c1ccco1)CB(O)O

| conformer | shape | energy above the lowest (kJ/mol) |
| --- | --- | --- |
| 1 | O1-C2-C3-C4 4°; C3-C4-C5-C6 -2°; O1-C2-C10-B11 -32°; C2-C10-B11-O12 -159°; C10-B11-O12-H21 -178°; hydrogen bond O13-H···O1 1.88 Å | 0.0 |
| 2 | O1-C2-C3-C4 -142°; C3-C4-C5-C6 -164°; O1-C2-C10-B11 -49°; C2-C10-B11-O12 -151°; C10-B11-O12-H21 3°; hydrogen bond O13-H···O1 1.95 Å | 23.0 |
| 3 | O1-C2-C3-C4 -118°; C3-C4-C5-C6 -172°; O1-C2-C10-B11 -93°; C2-C10-B11-O12 -17°; C10-B11-O12-H21 180° | 41.8 |

### O=C(/C=C/c1ccco1)CCCO

| conformer | shape | energy above the lowest (kJ/mol) |
| --- | --- | --- |
| 1 | O1-C2-C3-C4 1°; C3-C4-C5-C6 -180°; O1-C2-C10-C11 0°; C2-C10-C11-C12 -84°; C10-C11-C12-O13 51°; hydrogen bond O13-H···O1 2.06 Å | 0.0 |
| 2 | O1-C2-C3-C4 177°; C3-C4-C5-C6 178°; O1-C2-C10-C11 7°; C2-C10-C11-C12 -69°; C10-C11-C12-O13 89°; hydrogen bond O13-H···O1 1.87 Å | 4.7 |
| 3 | O1-C2-C3-C4 0°; C3-C4-C5-C6 -180°; O1-C2-C10-C11 -7°; C2-C10-C11-C12 -74°; C10-C11-C12-O13 -62° | 5.2 |
| 4 | O1-C2-C3-C4 1°; C3-C4-C5-C6 -180°; O1-C2-C10-C11 2°; C2-C10-C11-C12 179°; C10-C11-C12-O13 -60° | 6.2 |

### O=C(/C=C\c1ccco1)CCCO

| conformer | shape | energy above the lowest (kJ/mol) |
| --- | --- | --- |
| 1 | O1-C2-C3-C4 -118°; C3-C4-C5-C6 -172°; O1-C2-C10-C11 14°; C2-C10-C11-C12 73°; C10-C11-C12-O13 65° | 0.0 |
| 2 | O1-C2-C3-C4 104°; C3-C4-C5-C6 176°; O1-C2-C10-C11 -4°; C2-C10-C11-C12 -83°; C10-C11-C12-O13 59°; hydrogen bond O13-H···O1 2.09 Å | 0.3 |
| 3 | O1-C2-C3-C4 -152°; C3-C4-C5-C6 -165°; O1-C2-C10-C11 59°; C2-C10-C11-C12 -49°; C10-C11-C12-O13 -48°; hydrogen bond O13-H···O1 2.08 Å | 4.5 |
| 4 | O1-C2-C3-C4 -122°; C3-C4-C5-C6 -170°; O1-C2-C10-C11 10°; C2-C10-C11-C12 71°; C10-C11-C12-O13 66° | 5.4 |

### O=C(/C=C/c1ccco1)CCc1ccccc1

| conformer | shape | energy above the lowest (kJ/mol) |
| --- | --- | --- |
| 1 | O1-C2-C3-C4 -1°; C3-C4-C5-C6 179°; O1-C2-C10-C11 20°; C2-C10-C11-C12 74°; C10-C11-C12-C13 -94° | 0.0 |
| 2 | O1-C2-C3-C4 -1°; C3-C4-C5-C6 179°; O1-C2-C10-C11 -18°; C2-C10-C11-C12 -75°; C10-C11-C12-C13 97° | 0.0 |
| 3 | O1-C2-C3-C4 0°; C3-C4-C5-C6 -180°; O1-C2-C10-C11 0°; C2-C10-C11-C12 180°; C10-C11-C12-C13 -89° | 0.2 |
| 4 | O1-C2-C3-C4 -179°; C3-C4-C5-C6 179°; O1-C2-C10-C11 0°; C2-C10-C11-C12 180°; C10-C11-C12-C13 89° | 1.8 |
| 5 | O1-C2-C3-C4 4°; C3-C4-C5-C6 179°; O1-C2-C10-C11 -118°; C2-C10-C11-C12 59°; C10-C11-C12-C13 -103° | 5.1 |